Enthalpies of isomers of C10H9NO2 (computed, isolated molecules, 298.15 K, ±1 kJ/mol):

| isomer | ΔH relative to the lowest isomer listed (kJ/mol) |
| --- | --- |
| C=Cc1cccc(/C=C\[N+](=O)[O-])c1 | 22.6 |
| C=Cc1cccc(/C=C/[N+](=O)[O-])c1 | 0.0 |